Computed heats of reaction (gas phase, 298.15 K, ±1 kcal/mol):

reaction: type | reaction enthalpy (kcal/mol) | Gibbs energy of reaction (kcal/mol)
CC(=O)Nc1nccc(-c2ccccc2)n1 + nitric acid (O[N+](=O)[O-]) = CC(=O)Nc1nccc(-c2ccc([N+](=O)[O-])cc2)n1 + water (O): nitration of the aromatic ring with nitric acid | -29.4 | -28.0
CC(=O)Nc1nccc(-c2ccccc2)n1 + chlorine (ClCl) = O=C(CCl)Nc1nccc(-c2ccccc2)n1 + hydrogen chloride (Cl): chlorination of a saturated carbon | -23.6 | -22.6